Calculated tautomers (gas phase, 298.15 K, ±2 kJ/mol):

{"tautomer_a": "COCN=C(O)C(N)OC", "tautomer_b": "COCNC(=O)C(N)OC", "delta_h_a_to_b_kj_per_mol": -60, "delta_g_a_to_b_kj_per_mol": -60}
{"tautomer_a": "COCNC(O)C(=N)OC", "tautomer_b": "COCNC(=O)C(N)OC", "delta_h_a_to_b_kj_per_mol": -52, "delta_g_a_to_b_kj_per_mol": -53}
{"tautomer_a": "COCNC(O)=C(N)OC", "tautomer_b": "COCNC(=O)C(N)OC", "delta_h_a_to_b_kj_per_mol": -104, "delta_g_a_to_b_kj_per_mol": -103}
{"tautomer_a": "C=C(O)OC(N)C(=O)NCOC", "tautomer_b": "COCNC(=O)C(N)OC(C)=O", "delta_h_a_to_b_kj_per_mol": -112, "delta_g_a_to_b_kj_per_mol": -113}
{"tautomer_a": "COCNC(O)=C(N)OC(C)=O", "tautomer_b": "COCNC(=O)C(N)OC(C)=O", "delta_h_a_to_b_kj_per_mol": -124, "delta_g_a_to_b_kj_per_mol": -119}
{"tautomer_a": "C=C(O)OC(N)C(O)=NCOC", "tautomer_b": "COCNC(=O)C(N)OC(C)=O", "delta_h_a_to_b_kj_per_mol": -165, "delta_g_a_to_b_kj_per_mol": -169}
{"tautomer_a": "COCN=C(O)C(N)OC(C)=O", "tautomer_b": "COCNC(=O)C(N)OC(C)=O", "delta_h_a_to_b_kj_per_mol": -66, "delta_g_a_to_b_kj_per_mol": -65}